Vibrations of COc1ccc([C@H](CO)CCl)cc1, C10H13ClO2 (computed, gas phase, harmonic)

Harmonic vibrations (cm^-1): 24, 53, 80, 103, 117, 181, 186, 236, 260, 264, 289, 316, 375, 414, 423, 466, 542, 549, 628, 659, 713, 731, 771, 822, 833, 849, 896, 950, 962, 984, 992, 1033, 1065, 1083, 1127, 1137, 1175, 1183, 1200, 1211, 1213, 1242, 1277, 1290, 1332, 1338, 1356, 1372, 1407, 1416, 1457, 1480, 1486, 1507, 1507, 1518, 1555, 1626, 1662, 3022, 3040, 3056, 3090, 3099, 3113, 3158, 3164, 3168, 3195, 3206, 3218, 3827
Zero-point energy: 134.8 kcal/mol
Entropy at 298.15 K (vibrations below 60 cm^-1 counted as 60): 477.0 J/(mol K)
Rotational constants (GHz): 1.769, 0.295, 0.276